Computed geometry (isolated molecules, Å, at the energy minimum)

36
C15H19ClSi
Si 0.223 2.451 -1.696
C 0.701 2.351 -3.499
C 0.923 -2.570 2.590
H -1.726 0.994 -1.900
C -1.239 0.995 0.179
H 1.335 -0.439 1.228
C 0.063 -2.083 1.611
C 0.634 -3.743 3.282
H 1.833 -2.031 2.819
H 0.049 -0.585 -2.606
C 0.490 -1.078 -0.623
C 0.370 -0.805 0.855
C -0.684 0.239 1.129
C 1.747 2.436 -0.621
C -0.533 -4.429 2.984
H 2.404 3.272 -0.866
Cl -0.904 -5.892 3.836
C -1.410 -3.964 2.012
H -1.055 4.092 -0.339
H 1.482 2.512 0.434
H 1.303 -4.121 4.041
H 1.259 3.239 -3.801
H -1.998 1.717 0.456
H -1.693 4.005 -1.983
C -0.838 0.933 -1.260
C -0.777 4.000 -1.389
H -2.314 -4.515 1.796
H 1.051 -1.959 -0.910
H -0.202 4.887 -1.660
H -1.780 -2.422 0.571
H -0.179 2.278 -4.141
H -1.002 0.347 2.159
H 1.332 1.482 -3.693
C -1.105 -2.793 1.332
H 2.310 1.513 -0.763
C -0.073 -0.314 -1.563
SMILES: C[Si](C)(C)[C@H]1C=C[C@H](c2ccc(Cl)cc2)C=C1